# Calculated enthalpies of isomers (isolated molecules, 298.15 K)

## C10H15N5S (±0.03 eV)

isomer,enthalpy above the lowest of these (eV)
NC[C@H]1CCC[C@@H](/N=N/c2ccncn2)S1,0.000
C(=N\c1nnns1)/[C@H]1C[C@H]2CCNC[C@@H]2C1,0.482
c1cnnc(/N=N/[C@H]2CNCCCSC2)c1,1.539
C#C[C@H]1CNCC[C@H](CSc2nn[nH]n2)C1,1.950

## C5H11NS (±0.014 eV)

isomer,enthalpy above the lowest of these (eV)
NC1CCSCC1,0.000
C[C@H]1CNCSC1,0.227
CC[C@H]1CCSN1,0.492
C=CCNCSC,1.171
NCSCC1CC1,1.193